Relaxed molecules, computed positions (Å). Atoms in the order of the SMILES, hydrogens last

CP(C)CNC(=O)CC(=O)O:

Bonds of each atom but hydrogen, with their lengths:
C1: P2 1.84, H12 1.09, H13 1.10, H14 1.10
P2: C1 1.84, C3 1.83, C4 1.86
C3: P2 1.83, H15 1.10, H16 1.09, H17 1.09
C4: P2 1.86, N5 1.45, H18 1.09, H19 1.09
N5: C4 1.45, C6 1.35, H20 1.01
C6: N5 1.35, O7 1.22, C8 1.53
O7: C6 1.22
C8: C6 1.53, C9 1.50, H21 1.09, H22 1.09
C9: C8 1.50, O10 1.21, O11 1.34
O10: C9 1.21
O11: C9 1.34, H23 0.96

Double bonds: C6=O7, C9=O10

23
CP(C)CNC(=O)CC(=O)O
C -1.46 -2.26 0.29
P -0.91 -1.97 -1.44
C -1.74 -0.37 -1.76
C 0.82 -1.38 -1.12
N 0.97 -0.31 -0.16
C 1.11 0.97 -0.55
O 1.17 1.33 -1.71
C 1.25 2.02 0.55
C 0.86 1.69 1.96
O 0.65 0.59 2.43
O 0.78 2.80 2.71
H -0.93 -3.11 0.71
H -1.31 -1.38 0.93
H -2.53 -2.50 0.28
H -1.57 0.35 -0.95
H -1.37 0.06 -2.69
H -2.81 -0.54 -1.86
H 1.23 -1.04 -2.07
H 1.40 -2.24 -0.79
H 0.86 -0.48 0.83
H 2.30 2.33 0.57
H 0.69 2.90 0.23
H 0.56 2.52 3.60

O=C(O)/C=C/[C@@H]1C[C@@H]1c1ccco1:

Bonds of each atom but hydrogen, with their lengths:
O1: C2 1.21
C2: O1 1.21, O3 1.36, C4 1.47
O3: C2 1.36, H14 0.97
C4: C2 1.47, C5 1.33, H15 1.07
C5: C4 1.33, C6 1.46, H16 1.09
C6: C5 1.46, C7 1.50, C8 1.53, H17 1.09
C7: C6 1.50, C8 1.49, H18 1.08, H19 1.08
C8: C6 1.53, C7 1.49, C9 1.47, H20 1.08
C9: C8 1.47, C10 1.35, O13 1.36
C10: C9 1.35, C11 1.43, H21 1.08
C11: C10 1.43, C12 1.35, H22 1.08
C12: C11 1.35, O13 1.37, H23 1.07
O13: C9 1.36, C12 1.37

Double bonds: O1=C2, C4=C5
Aromatic bonds: C9:C10, C9:O13, C10:C11, C11:C12, C12:O13

C4=C5 E: C2 and C6 on opposite sides

23
O=C(O)/C=C/[C@@H]1C[C@@H]1c1ccco1
O 4.45 0.37 1.21
C 3.28 0.06 1.16
O 2.87 -1.22 1.34
C 2.19 1.01 0.91
C 0.91 0.65 0.83
C -0.18 1.59 0.57
C -1.54 1.36 1.16
C -1.36 1.17 -0.31
C -1.43 -0.16 -0.93
C -1.51 -0.56 -2.22
C -1.56 -1.99 -2.20
C -1.50 -2.35 -0.90
O -1.43 -1.24 -0.10
H 3.68 -1.73 1.48
H 2.51 2.03 0.80
H 0.64 -0.40 0.95
H 0.12 2.63 0.45
H -1.67 0.46 1.75
H -2.10 2.22 1.50
H -1.73 1.96 -0.95
H -1.54 0.09 -3.08
H -1.62 -2.66 -3.04
H -1.50 -3.29 -0.39

CN(C)/C=C\CS:

Bonds of each atom but hydrogen, with their lengths:
C1: N2 1.45, H8 1.09, H9 1.10, H10 1.09
N2: C1 1.45, C3 1.45, C4 1.38
C3: N2 1.45, H11 1.09, H12 1.09, H13 1.09
C4: N2 1.38, C5 1.34, H14 1.08
C5: C4 1.34, C6 1.49, H15 1.08
C6: C5 1.49, S7 1.84, H16 1.08, H17 1.09
S7: C6 1.84, H18 1.33

Double bond: C4=C5

C4=C5 Z: N2 and C6 on the same side

18
CN(C)/C=C\CS
C 1.59 -1.13 -1.43
N 0.68 -0.21 -0.78
C 1.32 0.59 0.24
C -0.61 -0.68 -0.60
C -1.56 -0.40 0.31
C -1.53 0.49 1.50
S -2.20 2.17 1.15
H 1.08 -1.62 -2.26
H 1.95 -1.91 -0.75
H 2.45 -0.59 -1.82
H 1.53 0.02 1.15
H 2.26 0.97 -0.15
H 0.70 1.45 0.50
H -0.89 -1.36 -1.39
H -2.52 -0.85 0.10
H -2.19 0.11 2.27
H -0.54 0.60 1.94
H -1.53 2.35 0.01

CN(C)[C@@H]1CC[C@@H](N(C)C)C1=O:

Bonds of each atom but hydrogen, with their lengths:
C1: N2 1.45, H13 1.10, H14 1.09, H15 1.08
N2: C1 1.45, C3 1.45, C4 1.45
C3: N2 1.45, H16 1.08, H17 1.09, H18 1.10
C4: N2 1.45, C5 1.54, C11 1.54, H19 1.12
C5: C4 1.54, C6 1.53, H20 1.10, H21 1.09
C6: C5 1.53, C7 1.52, H22 1.08, H23 1.09
C7: C6 1.52, N8 1.45, C11 1.54, H24 1.10
N8: C7 1.45, C9 1.45, C10 1.45
C9: N8 1.45, H25 1.10, H26 1.09, H27 1.09
C10: N8 1.45, H28 1.10, H29 1.09, H30 1.09
C11: C4 1.54, C7 1.54, O12 1.21
O12: C11 1.21

Double bond: C11=O12

C7 [C@@H]: H24, N8, C11 clockwise seen from C6

30
CN(C)[C@@H]1CC[C@@H](N(C)C)C1=O
C -3.31 0.03 -1.08
N -2.01 0.68 -1.05
C -1.68 1.11 -2.40
C -1.00 -0.21 -0.51
C -1.36 -0.85 0.84
C -0.01 -1.20 1.47
C 0.84 0.03 1.17
N 2.27 -0.14 1.34
C 2.89 -0.93 0.29
C 2.97 1.12 1.51
C 0.34 0.48 -0.21
O 0.95 1.22 -0.95
H -3.30 -0.89 -1.68
H -3.64 -0.22 -0.07
H -4.03 0.71 -1.51
H -2.44 1.80 -2.75
H -0.71 1.61 -2.41
H -1.64 0.26 -3.10
H -0.76 -1.03 -1.23
H -1.88 -0.10 1.45
H -2.02 -1.71 0.73
H -0.08 -1.40 2.53
H 0.41 -2.08 0.98
H 0.52 0.82 1.86
H 2.37 -1.89 0.18
H 2.91 -0.43 -0.68
H 3.92 -1.15 0.58
H 2.97 1.75 0.61
H 2.51 1.69 2.32
H 4.01 0.91 1.78

O=C1[C@H](Cl)CC[C@@H]1c1ccc(Cl)cc1:

Bonds of each atom but hydrogen, with their lengths:
O1: C2 1.20
C2: O1 1.20, C3 1.54, C7 1.53
C3: C2 1.54, Cl4 1.79, C5 1.52, H15 1.09
Cl4: C3 1.79
C5: C3 1.52, C6 1.54, H16 1.10, H17 1.08
C6: C5 1.54, C7 1.54, H18 1.09, H19 1.09
C7: C2 1.53, C6 1.54, C8 1.50, H20 1.10
C8: C7 1.50, C9 1.38, C14 1.39
C9: C8 1.38, C10 1.39, H21 1.08
C10: C9 1.39, C11 1.39, H22 1.09
C11: C10 1.39, Cl12 1.73, C13 1.39
Cl12: C11 1.73
C13: C11 1.39, C14 1.39, H23 1.08
C14: C8 1.39, C13 1.39, H24 1.08

Double bond: O1=C2
Aromatic bonds: C8:C9, C8:C14, C9:C10, C10:C11, C11:C13, C13:C14

C3 [C@H]: H15, Cl4, C5 anticlockwise seen from C2

24
O=C1[C@H](Cl)CC[C@@H]1c1ccc(Cl)cc1
O 2.63 0.35 0.20
C 1.73 0.60 -0.56
C 1.69 1.82 -1.50
Cl 1.11 3.19 -0.51
C 0.65 1.44 -2.54
C -0.38 0.62 -1.75
C 0.48 -0.24 -0.80
C -0.20 -0.70 0.46
C -0.47 -2.04 0.68
C -1.12 -2.46 1.83
C -1.49 -1.52 2.78
Cl -2.29 -2.03 4.23
C -1.22 -0.17 2.59
C -0.57 0.23 1.43
H 2.67 2.09 -1.88
H 1.13 0.80 -3.29
H 0.22 2.30 -3.04
H -1.01 1.28 -1.16
H -1.02 0.02 -2.39
H 0.83 -1.12 -1.35
H -0.18 -2.77 -0.06
H -1.34 -3.51 2.00
H -1.51 0.54 3.35
H -0.36 1.28 1.29

CS(=O)(=O)c1cccc(CO)c1:

Bonds of each atom but hydrogen, with their lengths:
C1: S2 1.76, H13 1.09, H14 1.08, H15 1.09
S2: C1 1.76, O3 1.43, O4 1.45, C5 1.77
O3: S2 1.43
O4: S2 1.45
C5: S2 1.77, C6 1.39, C12 1.39
C6: C5 1.39, C7 1.40, H16 1.08
C7: C6 1.40, C8 1.39, H17 1.08
C8: C7 1.39, C9 1.40, H18 1.08
C9: C8 1.40, C10 1.50, C12 1.39
C10: C9 1.50, O11 1.41, H19 1.09, H20 1.09
O11: C10 1.41, H21 0.96
C12: C5 1.39, C9 1.39, H22 1.08

Double bonds: S2=O3, S2=O4
Aromatic bonds: C5:C6, C5:C12, C6:C7, C7:C8, C8:C9, C9:C12

22
CS(=O)(=O)c1cccc(CO)c1
C 2.92 -1.14 0.95
S 1.43 -0.94 1.87
O 1.74 -0.17 3.04
O 0.81 -2.24 2.00
C 0.41 0.04 0.81
C 0.42 1.42 0.96
C -0.38 2.19 0.11
C -1.16 1.57 -0.86
C -1.16 0.18 -1.00
C -2.02 -0.47 -2.05
O -3.33 0.06 -2.10
C -0.37 -0.59 -0.15
H 3.57 -1.75 1.57
H 3.35 -0.17 0.76
H 2.69 -1.66 0.02
H 1.02 1.87 1.74
H -0.40 3.26 0.22
H -1.79 2.16 -1.51
H -2.03 -1.55 -1.90
H -1.60 -0.29 -3.04
H -3.75 -0.11 -1.25
H -0.38 -1.67 -0.21

CC(C)c1ccc(CN)o1:

Bonds of each atom but hydrogen, with their lengths:
C1: C2 1.53, H11 1.08, H12 1.09, H13 1.09
C2: C1 1.53, C3 1.53, C4 1.49, H14 1.08
C3: C2 1.53, H15 1.09, H16 1.09, H17 1.09
C4: C2 1.49, C5 1.36, O10 1.37
C5: C4 1.36, C6 1.44, H18 1.08
C6: C5 1.44, C7 1.36, H19 1.08
C7: C6 1.36, C8 1.48, O10 1.37
C8: C7 1.48, N9 1.46, H20 1.09, H21 1.09
N9: C8 1.46, H22 1.01, H23 1.02
O10: C4 1.37, C7 1.37

Aromatic bonds: C4:C5, C4:O10, C5:C6, C6:C7, C7:O10

23
CC(C)c1ccc(CN)o1
C -1.09 -2.13 0.87
C -0.90 -1.63 -0.56
C 0.23 -2.39 -1.26
C -0.65 -0.16 -0.59
C -1.32 0.89 -1.13
C -0.57 2.07 -0.79
C 0.50 1.65 -0.07
C 1.63 2.35 0.59
N 1.67 2.25 2.05
O 0.47 0.29 0.06
H -1.90 -1.61 1.37
H -0.18 -1.96 1.45
H -1.30 -3.20 0.88
H -1.82 -1.79 -1.11
H 0.02 -3.46 -1.25
H 0.35 -2.07 -2.29
H 1.18 -2.23 -0.74
H -2.23 0.83 -1.70
H -0.79 3.09 -1.06
H 2.58 1.96 0.21
H 1.58 3.40 0.31
H 0.79 2.58 2.43
H 1.74 1.27 2.32

COC(=O)CO[SiH2]C=O:

Bonds of each atom but hydrogen, with their lengths:
C1: O2 1.44, H10 1.08, H11 1.09, H12 1.07
O2: C1 1.44, C3 1.34
C3: O2 1.34, O4 1.21, C5 1.50
O4: C3 1.21
C5: C3 1.50, O6 1.40, H13 1.09, H14 1.09
O6: C5 1.40, Si7 1.63
Si7: O6 1.63, C8 1.91, H15 1.48, H16 1.47
C8: Si7 1.91, O9 1.22, H17 1.11
O9: C8 1.22

Double bonds: C3=O4, C8=O9

17
COC(=O)CO[SiH2]C=O
C 2.07 -0.41 2.06
O 1.97 -0.31 0.63
C 0.82 0.20 0.18
O -0.08 0.59 0.89
C 0.77 0.23 -1.32
O -0.39 0.85 -1.80
Si -1.89 0.86 -1.15
C -2.30 -0.85 -0.41
O -1.52 -1.78 -0.51
H 1.27 -1.03 2.44
H 2.00 0.58 2.50
H 3.03 -0.85 2.25
H 0.84 -0.80 -1.68
H 1.64 0.78 -1.69
H -2.79 1.03 -2.31
H -2.18 1.93 -0.18
H -3.27 -1.03 0.10